**Computed isomers (isolated molecules, 298.15 K)**

C14H17ClO (±1.1 kJ/mol):

| isomer | ΔH relative to the lowest isomer listed (kJ/mol) |
| --- | --- |
| COC[C@@H]1C=CCC[C@H]1c1ccc(Cl)cc1 | 0 |
| COC[C@@H]1C=CCC[C@@H]1c1ccc(Cl)cc1 | 6 |

C9H10O3 (±2 kJ/mol):

| isomer | ΔH relative to the lowest isomer listed (kJ/mol) |
| --- | --- |
| COc1ccc(C)c(C(=O)O)c1 | 0 |
| O=C(CO)c1cccc(CO)c1 | 57 |

C8H10F2O3 (±1 kJ/mol):

| isomer | ΔH relative to the lowest isomer listed (kJ/mol) |
| --- | --- |
| O[C@H](C(F)F)[C@@H](O)Cc1ccco1 | 3 |
| O[C@@H](Cc1ccco1)[C@@H](O)C(F)F | 0 |

C11H12N6O4S2 (±1.4 kJ/mol):

| isomer | ΔH relative to the lowest isomer listed (kJ/mol) |
| --- | --- |
| CS(=O)(=O)[C@@]1(Nc2nnon2)Cc2nc(/C=N/C3CC3)sc2O1 | 0 |
| CS(=O)(=O)[C@@]1(Nc2nnon2)Cc2nc(/C=N\C3CC3)sc2O1 | 17 |

C10H8F2O2 (±1 kJ/mol):

| isomer | ΔH relative to the lowest isomer listed (kJ/mol) |
| --- | --- |
| O=C(O)c1cccc(/C=C/C(F)F)c1 | 0 |
| O=C(O)c1cccc(/C=C\C(F)F)c1 | 9 |

C15H22N4O3S2 (±1.4 kJ/mol):

| isomer | ΔH relative to the lowest isomer listed (kJ/mol) |
| --- | --- |
| C[C@@]12CS[C@@H](C(=O)Nc3ncccc3S(C)(=O)=O)C[C@H]1CNCN2 | 7 |
| C[C@@]12CS[C@H](C(=O)Nc3ncccc3S(C)(=O)=O)C[C@@H]1CNCN2 | 28 |
| C[C@@]12CS[C@H](C(=O)Nc3ncccc3S(C)(=O)=O)C[C@H]1CNCN2 | 0 |
| C[C@@]12CS[C@@H](C(=O)Nc3ncccc3S(C)(=O)=O)C[C@@H]1CNCN2 | 11 |

C10H16OS (±0.9 kJ/mol):

| isomer | ΔH relative to the lowest isomer listed (kJ/mol) |
| --- | --- |
| C=C[C@@H](OC/C=C\SC)C(=C)C | 1 |
| C=C[C@@H](OC/C=C/SC)C(=C)C | 0 |

C11H20F3P (±1 kJ/mol):

| isomer | ΔH relative to the lowest isomer listed (kJ/mol) |
| --- | --- |
| C[C@@H]1CCC[C@@H](C(F)(F)F)C[C@@H]1P(C)C | 4 |
| C[C@@H]1CCC[C@H](C(F)(F)F)C[C@H]1P(C)C | 0 |
| C[C@@H]1CCC[C@@H](C(F)(F)F)C[C@H]1P(C)C | 1 |
| C[C@@H]1CCC[C@H](C(F)(F)F)C[C@@H]1P(C)C | 0 |